Proton affinities of Fc1cn[nH]n1, calculated (isolated molecules, 298.15 K, ±1.8 kJ/mol)

ion formed	atom	proton affinity (kJ/mol)
Fc1c[nH+][nH]n1	N	796.4
Fc1cn[nH][nH+]1	N	789.2